Computed isomers (isolated molecules, 298.15 K, from a machine-learned potential, ±0.012 eV)

C7H10O4

isomer: enthalpy above the lowest of these (eV)
- C=C[C@@H](OC/C=C/O)C(=O)O: 0.147
- C=C[C@@H](OC/C=C\O)C(=O)O: 0.000

C10H15N5O8S

- COC(=O)N(C(=O)[C@@H](C(N)=O)C(=O)O)[C@]1(N)OC[C@H](NC(N)=O)S1: 0.108
- COC(=O)N(C(=O)[C@@H](C(N)=O)C(=O)O)[C@]1(N)OC[C@@H](NC(N)=O)S1: 0.107
- COC(=O)N(C(=O)[C@@H](C(N)=O)C(=O)O)[C@@]1(N)OC[C@H](NC(N)=O)S1: 0.180
- COC(=O)N(C(=O)[C@@H](C(N)=O)C(=O)O)[C@@]1(N)OC[C@@H](NC(N)=O)S1: 0.000